Bonds broken and formed, computed (gas phase, 298.15 K, bond dissociation enthalpies in kJ/mol, ±3 kJ/mol):

COc1cccc(NC[N+](=O)[O-])c1 + hydrogen chloride (Cl) → COc1cccc(NC(Cl)[N+](=O)[O-])c1 + hydrogen ([H][H]): ΔH 79.6 kJ/mol
  broken: C-H in COc1cccc(NC[N+](=O)[O-])c1 346.4, Cl-H in hydrogen chloride (Cl) 431.1
  formed: C-Cl in COc1cccc(NC(Cl)[N+](=O)[O-])c1 262.5, H-H in hydrogen ([H][H]) 435.4

COc1cccc(NCc2ccccc2)c1 + methane (C) → Cc1cccc(NCc2ccccc2)c1 + methanol (CO): ΔH -3.8 kJ/mol
  broken: C-O in COc1cccc(NCc2ccccc2)c1 427.3, C-H in methane (C) 438.0
  formed: C-C in Cc1cccc(NCc2ccccc2)c1 431.0, O-H in methanol (CO) 438.1

CS(=O)(=O)CNc1cccc(C#N)c1 + hydrogen chloride (Cl) → CS(=O)(=O)CNc1cc(C#N)ccc1Cl + hydrogen ([H][H]): ΔH 63.7 kJ/mol
  broken: C-H in CS(=O)(=O)CNc1cccc(C#N)c1 471.1, Cl-H in hydrogen chloride (Cl) 431.1
  formed: C-Cl in CS(=O)(=O)CNc1cc(C#N)ccc1Cl 403.1, H-H in hydrogen ([H][H]) 435.4

CS(=O)(=O)CNc1cccc(O)c1 + chlorine (ClCl) → O=S(=O)(CCl)CNc1cccc(O)c1 + hydrogen chloride (Cl): ΔH -91.6 kJ/mol
  broken: C-H in CS(=O)(=O)CNc1cccc(O)c1 436.6, Cl-Cl in chlorine (ClCl) 242.0
  formed: C-Cl in O=S(=O)(CCl)CNc1cccc(O)c1 339.1, H-Cl in hydrogen chloride (Cl) 431.1